Bond dissociation enthalpy by substituent, calculated (isolated molecules, 298.15 K, from a machine-learned potential, ±2 kJ/mol):

| substituent | molecule | product | bond dissociation enthalpy (kJ/mol) |
| --- | --- | --- | --- |
| isopropyl | CC(C)c1ccc(P(C)(C)=O)cc1 | CC(C)c1c[c]c(P(C)(C)=O)cc1 + [H] | 465 |
| hydroxymethyl | CP(C)(=O)c1ccc(CO)cc1 | CP(C)(=O)c1[c]cc(CO)cc1 + [H] | 466 |
| H | dimethylphosphorylbenzene (CP(C)(=O)c1ccccc1) | CP(C)(=O)c1[c]cccc1 + [H] | 466 |
| vinyl | C=Cc1ccc(P(C)(C)=O)cc1 | C=Cc1c[c]c(P(C)(C)=O)cc1 + [H] | 466 |
| ethynyl | C#Cc1ccc(P(C)(C)=O)cc1 | C#Cc1c[c]c(P(C)(C)=O)cc1 + [H] | 467 |
| methoxycarbonyl | COC(=O)c1ccc(P(C)(C)=O)cc1 | COC(=O)c1c[c]c(P(C)(C)=O)cc1 + [H] | 482 |
| cyano | CP(C)(=O)c1ccc(C#N)cc1 | CP(C)(=O)c1[c]cc(C#N)cc1 + [H] | 484 |